Enthalpies of isomers, calculated (gas phase, 298.15 K)

C5H10O3Si (±0.19 kcal/mol):

| isomer | ΔH relative to the lowest isomer listed (kcal/mol) |
| --- | --- |
| CC(=O)OCO/C=C/[SiH3] | 0.0 |
| CC(=O)OCO/C=C\[SiH3] | 0.8 |

C8H15NS (±0.2 kcal/mol):

| isomer | ΔH relative to the lowest isomer listed (kcal/mol) |
| --- | --- |
| CN(C)[C@H]1SCC[C@H]2C[C@H]21 | 0.0 |
| CN(C)[C@H]1SCC[C@@H]2C[C@@H]21 | 1.3 |
| CN(C)[C@H]1SCC[C@H]2C[C@@H]21 | 19.3 |
| CN(C)[C@H]1SCC[C@@H]2C[C@H]21 | 21.4 |

C16H29N3O3S2 (±0.3 kcal/mol):

| isomer | ΔH relative to the lowest isomer listed (kcal/mol) |
| --- | --- |
| CS(=O)(=O)[C@H]1CCN[C@H]2NCC[C@H]2[C@@H]1C(=O)N[C@@H]1CCCSCC1 | 0.0 |
| CS(=O)(=O)[C@H]1CCN[C@H]2NCC[C@@H]2[C@H]1C(=O)N[C@@H]1CCCSCC1 | 0.2 |
| CS(=O)(=O)[C@H]1CCN[C@H]2NCC[C@H]2[C@H]1C(=O)N[C@H]1CCCSCC1 | 0.4 |
| CS(=O)(=O)[C@H]1CCN[C@H]2NCC[C@H]2[C@@H]1C(=O)N[C@H]1CCCSCC1 | 1.0 |

C12H11F2N3S (±0.3 kcal/mol):

| isomer | ΔH relative to the lowest isomer listed (kcal/mol) |
| --- | --- |
| CNc1ccc(C(F)F)nc1/C=C/c1cnsc1 | 0.0 |
| CNc1ccc(C(F)F)nc1/C=C\c1cnsc1 | 1.6 |

C16H25N5O2 (±0.3 kcal/mol):

| isomer | ΔH relative to the lowest isomer listed (kcal/mol) |
| --- | --- |
| Nc1nc(CN[C@H]2CCCN2)cc(OC[C@]23CCOC[C@H]2C3)n1 | 0.0 |
| Nc1nc(CN[C@H]2CCCN2)cc(OC[C@@]23CCOC[C@@H]2C3)n1 | 2.1 |
| Nc1nc(CN[C@H]2CCCN2)cc(OC[C@]23CCOC[C@@H]2C3)n1 | 36.4 |

C6H9BN2O2 (±0.5 kcal/mol):

| isomer | ΔH relative to the lowest isomer listed (kcal/mol) |
| --- | --- |
| CCc1ccnc(B(O)O)n1 | 0.0 |
| NCc1cccnc1B(O)O | 3.3 |
| C=C(C)c1cc(B(O)O)[nH]n1 | 16.8 |
| C=C[C@H](C#N)N/C=C\B(O)O | 36.4 |
| C#CC[C@](N)(C#N)CB(O)O | 44.1 |
| C#CCC[C@](N)(C#N)B(O)O | 50.7 |

C17H16 (±0.3 kcal/mol):

| isomer | ΔH relative to the lowest isomer listed (kcal/mol) |
| --- | --- |
| C(=C\c1cccc(C2CC2)c1)/c1ccccc1 | 0.0 |
| C(=C/c1cccc(C2CC2)c1)/c1ccccc1 | 2.0 |

C8H8N2O (±0.2 kcal/mol):

| isomer | ΔH relative to the lowest isomer listed (kcal/mol) |
| --- | --- |
| C/N=C(/CC#N)c1ccco1 | 0.0 |
| C/N=C(\CC#N)c1ccco1 | 0.6 |